# Bond lengths and angles, calculated (isolated molecules, atoms numbered as in the SMILES, hydrogens last)

## CC(=O)COO

bond: length (Å)
- C1-C2: 1.503
- C2=O3: 1.211
- C2-C4: 1.518
- C4-O5: 1.400
- O5-O6: 1.447
- C1-H7: 1.090
- C1-H8: 1.090
- C1-H9: 1.085
- C4-H10: 1.094
- C4-H11: 1.092
- O6-H12: 0.970

angle: value (degrees)
- C1-C2-O3: 122.8
- C1-C2-C4: 116.2
- O3-C2-C4: 121.0
- C2-C4-O5: 113.1
- C4-O5-O6: 106.5

## CC(C)(C)COO

bond: length (Å)
- C1-C2: 1.527
- C2-C3: 1.527
- C2-C4: 1.527
- C2-C5: 1.525
- C5-O6: 1.419
- O6-O7: 1.451
- C1-H8: 1.091
- C1-H9: 1.088
- C1-H10: 1.091
- C3-H11: 1.091
- C3-H12: 1.091
- C3-H13: 1.090
- C4-H14: 1.088
- C4-H15: 1.091
- C4-H16: 1.091
- C5-H17: 1.094
- C5-H18: 1.093
- O7-H19: 0.963

angle: value (degrees)
- C1-C2-C3: 109.6
- C1-C2-C4: 110.1
- C1-C2-C5: 110.1
- C3-C2-C4: 109.6
- C3-C2-C5: 107.1
- C4-C2-C5: 110.2
- C2-C5-O6: 108.1
- C5-O6-O7: 105.9

## CCCOO

bond: length (Å)
- C1-C2: 1.521
- C2-C3: 1.515
- C3-O4: 1.421
- O4-O5: 1.455
- C1-H6: 1.088
- C1-H7: 1.088
- C1-H8: 1.090
- C2-H9: 1.090
- C2-H10: 1.092
- C3-H11: 1.092
- C3-H12: 1.092
- O5-H13: 0.963

angle: value (degrees)
- C1-C2-C3: 112.7
- C2-C3-O4: 113.2
- C3-O4-O5: 106.1